Enthalpies of isomers of C10H9N5OS (calculated, gas phase, 298.15 K, ±3 kJ/mol):

{"isomer": "O=C(NCc1cc2c(cn1)CC2)c1nnsn1", "delta_h_relative_to_the_lowest_isomer_listed_kj_per_mol": 0.0}
{"isomer": "c1cc2c(c(/N=N/c3cnns3)c1)NCOC2", "delta_h_relative_to_the_lowest_isomer_listed_kj_per_mol": 90.5}
{"isomer": "C#Cc1nc(CCO)ncc1Cc1nnsn1", "delta_h_relative_to_the_lowest_isomer_listed_kj_per_mol": 94.3}